# Bond lengths and angles, calculated (isolated molecules, atoms numbered as in the SMILES, hydrogens last)

## CNC[C@](C)(C[N+](=O)[O-])c1nc(C(=O)C/C=N/O)nn1CCO

{"bond": "C1-N2", "length_angstrom": 1.459}
{"bond": "N2-C3", "length_angstrom": 1.456}
{"bond": "C3-C4", "length_angstrom": 1.545}
{"bond": "C4-C5", "length_angstrom": 1.533}
{"bond": "C4-C6", "length_angstrom": 1.535}
{"bond": "C6-N7", "length_angstrom": 1.489}
{"bond": "N7=O8", "length_angstrom": 1.221}
{"bond": "N7-O9", "length_angstrom": 1.224}
{"bond": "C4-C10", "length_angstrom": 1.508}
{"bond": "C10:N11", "length_angstrom": 1.324}
{"bond": "N11:C12", "length_angstrom": 1.356}
{"bond": "C12-C13", "length_angstrom": 1.488}
{"bond": "C13=O14", "length_angstrom": 1.208}
{"bond": "C13-C15", "length_angstrom": 1.518}
{"bond": "C15-C16", "length_angstrom": 1.496}
{"bond": "C16=N17", "length_angstrom": 1.273}
{"bond": "N17-O18", "length_angstrom": 1.402}
{"bond": "C12:N19", "length_angstrom": 1.321}
{"bond": "N19:N20", "length_angstrom": 1.346}
{"bond": "N20-C21", "length_angstrom": 1.460}
{"bond": "C21-C22", "length_angstrom": 1.521}
{"bond": "C22-O23", "length_angstrom": 1.404}
{"bond": "N20:C10", "length_angstrom": 1.356}

{"angle": "C1-N2-C3", "value_degrees": 112.1}
{"angle": "N2-C3-C4", "value_degrees": 111.2}
{"angle": "C3-C4-C5", "value_degrees": 108.6}
{"angle": "C3-C4-C6", "value_degrees": 109.6}
{"angle": "C3-C4-C10", "value_degrees": 107.9}
{"angle": "C5-C4-C6", "value_degrees": 107.3}
{"angle": "C5-C4-C10", "value_degrees": 111.4}
{"angle": "C6-C4-C10", "value_degrees": 112.0}
{"angle": "C4-C6-N7", "value_degrees": 110.8}
{"angle": "C6-N7-O8", "value_degrees": 117.1}
{"angle": "C6-N7-O9", "value_degrees": 117.5}
{"angle": "O8-N7-O9", "value_degrees": 125.4}
{"angle": "C4-C10-N11", "value_degrees": 123.7}
{"angle": "C4-C10-N20", "value_degrees": 127.1}

## CNC[C@](C)(C[N+](=O)[O-])c1nc(C(=O)C/C=N\O)nn1CCO

{"bond": "C1-N2", "length_angstrom": 1.454}
{"bond": "N2-C3", "length_angstrom": 1.447}
{"bond": "C3-C4", "length_angstrom": 1.546}
{"bond": "C4-C5", "length_angstrom": 1.528}
{"bond": "C4-C6", "length_angstrom": 1.537}
{"bond": "C6-N7", "length_angstrom": 1.491}
{"bond": "N7=O8", "length_angstrom": 1.225}
{"bond": "N7-O9", "length_angstrom": 1.221}
{"bond": "C4-C10", "length_angstrom": 1.514}
{"bond": "C10:N11", "length_angstrom": 1.324}
{"bond": "N11:C12", "length_angstrom": 1.351}
{"bond": "C12-C13", "length_angstrom": 1.483}
{"bond": "C13=O14", "length_angstrom": 1.209}
{"bond": "C13-C15", "length_angstrom": 1.518}
{"bond": "C15-C16", "length_angstrom": 1.501}
{"bond": "C16=N17", "length_angstrom": 1.275}
{"bond": "N17-O18", "length_angstrom": 1.403}
{"bond": "C12:N19", "length_angstrom": 1.323}
{"bond": "N19:N20", "length_angstrom": 1.346}
{"bond": "N20-C21", "length_angstrom": 1.467}
{"bond": "C21-C22", "length_angstrom": 1.518}
{"bond": "C22-O23", "length_angstrom": 1.403}
{"bond": "N20:C10", "length_angstrom": 1.359}

{"angle": "C1-N2-C3", "value_degrees": 111.4}
{"angle": "N2-C3-C4", "value_degrees": 113.7}
{"angle": "C3-C4-C5", "value_degrees": 107.3}
{"angle": "C3-C4-C6", "value_degrees": 106.5}
{"angle": "C3-C4-C10", "value_degrees": 108.4}
{"angle": "C5-C4-C6", "value_degrees": 110.2}
{"angle": "C5-C4-C10", "value_degrees": 114.6}
{"angle": "C6-C4-C10", "value_degrees": 109.5}
{"angle": "C4-C6-N7", "value_degrees": 110.2}
{"angle": "C6-N7-O8", "value_degrees": 116.9}
{"angle": "C6-N7-O9", "value_degrees": 118.1}
{"angle": "O8-N7-O9", "value_degrees": 125.0}
{"angle": "C4-C10-N11", "value_degrees": 120.8}
{"angle": "C4-C10-N20", "value_degrees": 129.8}

## C=CO[C@H](/C=C\N(C)C)C(F)(F)F

{"bond": "C1=C2", "length_angstrom": 1.333}
{"bond": "C2-O3", "length_angstrom": 1.357}
{"bond": "O3-C4", "length_angstrom": 1.422}
{"bond": "C4-C5", "length_angstrom": 1.492}
{"bond": "C5=C6", "length_angstrom": 1.347}
{"bond": "C6-N7", "length_angstrom": 1.373}
{"bond": "N7-C8", "length_angstrom": 1.453}
{"bond": "N7-C9", "length_angstrom": 1.450}
{"bond": "C4-C10", "length_angstrom": 1.522}
{"bond": "C10-F11", "length_angstrom": 1.332}
{"bond": "C10-F12", "length_angstrom": 1.340}
{"bond": "C10-F13", "length_angstrom": 1.334}

{"angle": "C1-C2-O3", "value_degrees": 128.3}
{"angle": "C2-O3-C4", "value_degrees": 116.4}
{"angle": "O3-C4-C5", "value_degrees": 111.6}
{"angle": "O3-C4-C10", "value_degrees": 104.1}
{"angle": "C5-C4-C10", "value_degrees": 112.0}
{"angle": "C4-C5-C6", "value_degrees": 128.8}
{"angle": "C5-C6-N7", "value_degrees": 130.4}
{"angle": "C6-N7-C8", "value_degrees": 120.9}
{"angle": "C6-N7-C9", "value_degrees": 117.2}
{"angle": "C8-N7-C9", "value_degrees": 114.9}
{"angle": "C4-C10-F11", "value_degrees": 112.3}
{"angle": "C4-C10-F12", "value_degrees": 109.9}
{"angle": "C4-C10-F13", "value_degrees": 111.7}
{"angle": "F11-C10-F12", "value_degrees": 107.7}

## N#CC[C@H](O)CN

{"bond": "N1#C2", "length_angstrom": 1.156}
{"bond": "C2-C3", "length_angstrom": 1.461}
{"bond": "C3-C4", "length_angstrom": 1.523}
{"bond": "C4-O5", "length_angstrom": 1.408}
{"bond": "C4-C6", "length_angstrom": 1.520}
{"bond": "C6-N7", "length_angstrom": 1.463}

{"angle": "N1-C2-C3", "value_degrees": 177.9}
{"angle": "C2-C3-C4", "value_degrees": 111.7}
{"angle": "C3-C4-O5", "value_degrees": 106.4}
{"angle": "C3-C4-C6", "value_degrees": 112.6}
{"angle": "O5-C4-C6", "value_degrees": 110.0}
{"angle": "C4-C6-N7", "value_degrees": 107.8}

## CO[C@](O)(CC(C)(C)C)C(C)(C)C

{"bond": "C1-O2", "length_angstrom": 1.413}
{"bond": "O2-C3", "length_angstrom": 1.419}
{"bond": "C3-O4", "length_angstrom": 1.411}
{"bond": "C3-C5", "length_angstrom": 1.549}
{"bond": "C5-C6", "length_angstrom": 1.544}
{"bond": "C6-C7", "length_angstrom": 1.532}
{"bond": "C6-C8", "length_angstrom": 1.529}
{"bond": "C6-C9", "length_angstrom": 1.528}
{"bond": "C3-C10", "length_angstrom": 1.558}
{"bond": "C10-C11", "length_angstrom": 1.529}
{"bond": "C10-C12", "length_angstrom": 1.533}
{"bond": "C10-C13", "length_angstrom": 1.528}

{"angle": "C1-O2-C3", "value_degrees": 116.3}
{"angle": "O2-C3-O4", "value_degrees": 109.3}
{"angle": "O2-C3-C5", "value_degrees": 111.2}
{"angle": "O2-C3-C10", "value_degrees": 103.9}
{"angle": "O4-C3-C5", "value_degrees": 109.1}
{"angle": "O4-C3-C10", "value_degrees": 110.5}
{"angle": "C5-C3-C10", "value_degrees": 112.7}
{"angle": "C3-C5-C6", "value_degrees": 122.6}
{"angle": "C5-C6-C7", "value_degrees": 105.7}
{"angle": "C5-C6-C8", "value_degrees": 111.9}
{"angle": "C5-C6-C9", "value_degrees": 113.4}
{"angle": "C7-C6-C8", "value_degrees": 107.9}
{"angle": "C7-C6-C9", "value_degrees": 107.8}
{"angle": "C8-C6-C9", "value_degrees": 109.8}